Vibrations (calculated, isolated molecules, harmonic):

c1ccc2c(c1)CC[C@@H](CCONc1ncn[nH]1)C2, C14H18N4O

Frequencies (harmonic, cm-1): 26, 45, 52, 70, 81, 112, 132, 174, 213, 231, 265, 289, 321, 356, 379, 424, 443, 460, 466, 481, 507, 536, 581, 591, 672, 686, 710, 716, 737, 759, 766, 793, 832, 862, 877, 894, 901, 908, 944, 959, 977, 979, 985, 1002, 1010, 1046, 1056, 1060, 1069, 1100, 1107, 1124, 1134, 1141, 1176, 1188, 1210, 1213, 1218, 1222, 1243, 1271, 1290, 1300, 1308, 1325, 1332, 1340, 1370, 1376, 1385, 1386, 1394, 1409, 1415, 1480, 1481, 1484, 1488, 1492, 1501, 1503, 1531, 1571, 1612, 1627, 1652, 3014, 3024, 3028, 3034, 3037, 3048, 3070, 3071, 3080, 3086, 3100, 3167, 3170, 3197, 3212, 3271, 3494, 3585
Zero-point energy: 823 kJ/mol
Entropy at 298.15 K (vibrations below 60 cm^-1 counted as 60): 533.0 J/(mol K)
Rotational constants (GHz): 0.504, 0.371, 0.257

C/N=C(\C[Si](C)(C)C)N(C)C, C8H20N2Si

Frequencies (harmonic, cm-1): 25, 67, 83, 116, 123, 149, 156, 165, 170, 186, 198, 207, 214, 217, 227, 253, 293, 315, 399, 443, 495, 545, 596, 657, 674, 678, 696, 708, 719, 777, 791, 828, 867, 878, 879, 955, 1067, 1079, 1100, 1118, 1124, 1153, 1173, 1188, 1236, 1284, 1289, 1295, 1297, 1396, 1435, 1441, 1458, 1460, 1461, 1465, 1471, 1472, 1474, 1480, 1488, 1501, 1505, 1518, 1521, 1530, 1678, 2982, 2998, 3006, 3025, 3025, 3026, 3057, 3066, 3094, 3097, 3104, 3108, 3109, 3110, 3112, 3113, 3116, 3119, 3159, 3161
Zero-point energy: 715 kJ/mol
Entropy at 298.15 K (vibrations below 60 cm^-1 counted as 60): 525.3 J/(mol K)
Rotational constants (GHz): 1.186, 0.709, 0.552

NN[C@@H](Cl)Oc1cc(O)cc(OC2(F)CC2)c1Br, C10H11BrClFN2O3

Frequencies (harmonic, cm-1): 16, 26, 46, 61, 70, 79, 104, 137, 164, 202, 227, 234, 254, 272, 304, 312, 329, 349, 352, 372, 397, 436, 477, 499, 516, 574, 614, 623, 631, 653, 676, 712, 724, 760, 769, 819, 840, 847, 920, 937, 945, 968, 1023, 1040, 1042, 1072, 1081, 1100, 1109, 1166, 1186, 1196, 1203, 1230, 1262, 1276, 1280, 1326, 1344, 1373, 1395, 1414, 1449, 1493, 1509, 1519, 1523, 1649, 1657, 1687, 3118, 3154, 3161, 3208, 3234, 3253, 3265, 3439, 3568, 3586, 3842
Zero-point energy: 554 kJ/mol
Entropy at 298.15 K (vibrations below 60 cm^-1 counted as 60): 578.3 J/(mol K)
Rotational constants (GHz): 0.476, 0.198, 0.149

CCOC[P@@](C)Cn1nnc(C(N)=O)n1, C7H14N5O2P

Frequencies (harmonic, cm-1): 9, 26, 52, 64, 70, 82, 115, 136, 177, 179, 198, 214, 250, 257, 265, 267, 326, 370, 380, 412, 456, 524, 586, 660, 685, 703, 712, 729, 753, 790, 800, 812, 828, 877, 900, 923, 951, 1048, 1055, 1085, 1106, 1133, 1144, 1155, 1189, 1242, 1260, 1284, 1310, 1317, 1322, 1338, 1348, 1404, 1413, 1423, 1436, 1458, 1469, 1481, 1485, 1493, 1508, 1532, 1542, 1626, 1784, 2984, 2998, 3040, 3041, 3049, 3049, 3082, 3129, 3131, 3133, 3136, 3156, 3599, 3744
Zero-point energy: 605 kJ/mol
Entropy at 298.15 K (vibrations below 60 cm^-1 counted as 60): 554.8 J/(mol K)
Rotational constants (GHz): 0.738, 0.333, 0.254

C[C@@H]1C[C@H]1/N=C/c1ccc2ccc(P(C)C)c(OC(F)(F)F)c2c1, C18H19F3NOP

Frequencies (harmonic, cm-1): 21, 30, 34, 53, 55, 64, 75, 96, 103, 137, 158, 169, 175, 193, 205, 210, 219, 231, 248, 270, 293, 300, 329, 345, 355, 389, 392, 432, 438, 467, 490, 517, 534, 568, 577, 604, 624, 645, 652, 662, 690, 719, 724, 760, 783, 796, 803, 812, 830, 862, 870, 882, 889, 896, 899, 915, 917, 931, 962, 970, 974, 979, 1001, 1016, 1050, 1078, 1087, 1100, 1134, 1151, 1165, 1194, 1197, 1200, 1210, 1229, 1240, 1242, 1251, 1289, 1301, 1318, 1331, 1333, 1352, 1379, 1402, 1416, 1420, 1439, 1456, 1465, 1468, 1477, 1479, 1488, 1498, 1500, 1514, 1545, 1604, 1638, 1672, 1684, 3020, 3029, 3033, 3033, 3090, 3106, 3109, 3114, 3117, 3130, 3135, 3146, 3175, 3176, 3180, 3195, 3204, 3212, 3243
Zero-point energy: 877 kJ/mol
Entropy at 298.15 K (vibrations below 60 cm^-1 counted as 60): 675.4 J/(mol K)
Rotational constants (GHz): 0.458, 0.096, 0.084